**Calculated enthalpies of isomers of C16H23N5OS (gas phase, 298.15 K, from a machine-learned potential, ±0.014 eV)**

isomer	relative enthalpy (eV)
CC[C@]1(C(=O)Nc2nsc3ccccc23)CCN([C@H](N)CN)C1	0.000
CC[C@]1(C(=O)Nc2nsc3ccccc23)CCN([C@@H](N)CN)C1	0.140